# Computed electron affinities of radicals (gas phase, 298.15 K, machine-learned potential, ±0.02 eV)

radical: anion, electron affinity (eV)
[O]CCc1cc(-c2ccc(C(F)(F)F)cc2)on1: [O-]CCc1cc(-c2ccc(C(F)(F)F)cc2)on1, 2.535
[O]Cc1cc(-c2ccccc2)no1: [O-]Cc1cc(-c2ccccc2)no1, 2.546
[O]CCc1cc(-c2ccc(Cl)cc2)no1: [O-]CCc1cc(-c2ccc(Cl)cc2)no1, 2.549
O=[N+]([O-])c1cc([S])on1: O=[N+]([O-])c1cc([S-])on1, 3.543
[O]B(O)c1ccno1: [O-]B(O)c1ccno1, 3.718